Computed proton affinities of CC(C)N1C=CCC1 (gas phase, 298.15 K, ±1.9 kJ/mol)

{"ion_formed": "CC(C)[NH+]1C=CCC1", "atom": "N", "proton_affinity_kj_per_mol": 954.0}